**Computed proton affinities of Fc1cc2cccc(S)c2[nH]1 (gas phase, 298.15 K, machine-learned potential, ±2 kJ/mol)**

ion formed	atom	proton affinity (kJ/mol)
Fc1cc2cccc([SH2+])c2[nH]1	S	781.1